## Bond strengths of Fc1cnc(Br)nc1 (computed, isolated molecules, 298.15 K, from a machine-learned potential, ±1.9 kJ/mol)

bond: radicals formed | bond dissociation enthalpy (kJ/mol)
C-F: [F] + Brc1nc[c]cn1 | 522
C-Br: Fc1cn[c]nc1 + [Br] | 326
C-H: Fc1[c]nc(Br)nc1 + [H] | 454